## Geometry (computed, isolated molecules, Å, at the energy minimum)

16
C7H7NO
H -0.22 1.08 2.22
C 2.55 -0.67 -0.83
H -0.62 1.26 -1.51
C -1.42 0.53 0.45
H 1.12 -1.31 -2.20
C -0.26 0.92 -0.54
C 1.25 -1.29 -1.11
H -1.17 -1.81 0.82
H 0.47 1.63 -0.15
H 1.27 -2.32 -0.76
H -2.43 0.70 0.09
O -2.13 1.68 2.43
N 3.56 -0.15 -0.60
C -1.25 1.15 1.81
C 0.14 -0.54 -0.47
C -0.86 -0.88 0.36
SMILES: N#CCC1=C[C@@H](C=O)C1